Conformers of Br/C(=N/c1nn[nH]n1)c1nn[nH]n1, calculated (gas phase, atoms numbered as in the SMILES, hydrogens last, from a machine-learned potential, ±0.1 kcal/mol)

conformer	shape	relative energy (kcal/mol)
1	C2-N3-C4-N5 49°; Br1-C2-C9-N10 -138°	0.00
2	C2-N3-C4-N5 48°; Br1-C2-C9-N10 41°	0.59
3	C2-N3-C4-N5 97°; Br1-C2-C9-N10 -9°	1.65

15
Br/C(=N/c1nn[nH]n1)c1nn[nH]n1 conformer 1, 0.00 kcal/mol
Br 0.947 -1.163 -3.264
C 0.270 -0.696 -1.566
N -0.861 -1.142 -1.231
C -1.449 -0.709 -0.048
N -1.564 0.592 0.318
N -2.238 0.587 1.438
N -2.493 -0.679 1.694
N -2.044 -1.539 0.794
C 1.185 0.121 -0.751
N 1.363 -0.086 0.577
N 2.234 0.804 0.964
N 2.538 1.499 -0.118
N 1.927 1.113 -1.220
H -3.005 -0.967 2.510
H 3.190 2.265 -0.097

15
Br/C(=N/c1nn[nH]n1)c1nn[nH]n1 conformer 2, 0.59 kcal/mol
Br 0.388 -3.610 0.468
C 0.376 -1.749 0.175
N 1.422 -1.209 -0.280
C 1.504 0.173 -0.397
N 1.175 1.052 0.582
N 1.473 2.235 0.113
N 1.953 2.028 -1.096
N 2.017 0.759 -1.468
C -0.916 -1.108 0.474
N -1.694 -1.414 1.537
N -2.737 -0.633 1.455
N -2.557 0.087 0.361
N -1.443 -0.163 -0.294
H 2.269 2.781 -1.682
H -3.229 0.770 0.054

15
Br/C(=N/c1nn[nH]n1)c1nn[nH]n1 conformer 3, 1.65 kcal/mol
Br 2.552 -2.352 1.217
C 1.392 -1.063 0.477
N 1.837 -0.339 -0.453
C 1.039 0.629 -1.057
N 1.073 1.933 -0.703
N 0.257 2.540 -1.528
N -0.211 1.606 -2.324
N 0.248 0.383 -2.089
C 0.053 -1.034 1.093
N -0.395 -1.958 1.978
N -1.604 -1.595 2.302
N -1.838 -0.488 1.618
N -0.851 -0.089 0.848
H -0.845 1.811 -3.076
H -2.707 0.016 1.694